# Electron affinities of radicals, calculated (isolated molecules, 298.15 K, ±3 kJ/mol)

radical,anion,electron affinity (kJ/mol)
CSC1=N[N]N=C1,CSc1cn[n-]n1,295
CSc1cnc(Br)c(OC2=C(B(O)O)C=C[N]2)c1C(F)(F)F,CSc1cnc(Br)c(Oc2[n-]ccc2B(O)O)c1C(F)(F)F,273
CSc1cnc(Br)c(Oc2[nH]ccc2B([O])O)c1C(F)(F)F,CSc1cnc(Br)c(Oc2[nH]ccc2B([O-])O)c1C(F)(F)F,320
CSc1cnc(C(C)(C)C)c(C([NH])=O)n1,CSc1cnc(C(C)(C)C)c(C([NH-])=O)n1,328
CSc1cnc([C](C)S(=O)(=O)c2cc[nH]n2)cc1S(N)(=O)=O,CSc1cnc([C-](C)S(=O)(=O)c2cc[nH]n2)cc1S(N)(=O)=O,300
CSc1cnc(C(C)S(=O)(=O)C2=N[N]C=C2)cc1S(N)(=O)=O,CSc1cnc(C(C)S(=O)(=O)c2cc[n-]n2)cc1S(N)(=O)=O,456
CSc1cnc(C(C)S(=O)(=O)c2cc[nH]n2)cc1S([NH])(=O)=O,CSc1cnc(C(C)S(=O)(=O)c2cc[nH]n2)cc1S([NH-])(=O)=O,412